Proton affinities, calculated (gas phase, 298.15 K, from a machine-learned potential, ±0.5 kcal/mol):

CS(=O)C=NO

ion formed,atom,proton affinity (kcal/mol)
CS(=[OH+])C=NO,O,206.5
CS(=O)C=[NH+]O,N,199.4

COc1nccc(C(N)=O)n1

ion formed,atom,proton affinity (kcal/mol)
COc1nccc(C(N)=O)[nH+]1,N,217.3
COc1nc(C(N)=O)cc[nH+]1,N,215.8
COc1nccc(C(N)=[OH+])n1,O,210.1
C[OH+]c1nccc(C(N)=O)n1,O,180.6

CC(=O)c1coc(CO)n1

ion formed,atom,proton affinity (kcal/mol)
CC(=O)c1coc(CO)[nH+]1,N,216.0
CC(=[OH+])c1coc(CO)n1,O,205.3